**Calculated geometry (gas phase, Å, at the energy minimum)**

16
C4H8O3S
C -0.42 -0.90 0.45
O 0.21 1.45 0.41
H -1.33 -1.20 -0.08
H 2.59 0.09 -1.32
H -1.73 0.90 1.91
H 0.33 -1.65 0.22
O 0.31 -1.14 -2.36
H -2.64 -0.63 1.77
H -1.82 -0.21 3.29
S 0.32 0.30 -2.00
H 2.41 0.91 -2.89
C 2.03 0.83 -1.88
H 2.06 1.80 -1.39
O -0.58 -0.83 1.83
C -1.76 -0.14 2.21
C 0.05 0.41 -0.16
SMILES: COCC(=O)[S@@](C)=O

24
C10H9F3O2
C -1.80 0.30 -0.50
H 0.01 0.48 -3.37
C -1.51 0.32 -1.86
H 0.89 1.37 2.80
H 2.42 -1.83 2.97
C -2.62 0.14 -2.86
C -0.77 0.41 0.42
F -2.77 -1.15 -3.19
F -2.38 0.81 -3.99
O 0.74 -0.64 2.75
H -2.82 0.19 -0.17
H 1.85 0.70 -1.71
H -0.99 0.37 1.47
C 1.46 -1.82 2.45
H 2.45 0.53 2.89
C 0.55 0.55 -0.02
C 1.47 0.52 2.42
O 2.80 1.01 0.52
F -3.80 0.56 -2.39
C 0.82 0.58 -1.39
H 0.86 -2.65 2.78
C 1.70 0.71 0.92
C -0.20 0.46 -2.31
H 1.65 -1.91 1.38
SMILES: COCC(=O)c1ccc(C(F)(F)F)cc1

21
C9H9FO2
C -0.21 0.37 1.19
C -1.28 0.27 2.07
O 1.28 1.80 -0.94
C -2.06 -0.87 2.05
C 2.04 0.63 -0.77
C -1.82 -1.92 1.18
O 1.51 -1.62 -1.30
H -2.46 -2.79 1.21
H -0.52 -2.62 -0.38
C -0.75 -1.82 0.31
H 1.29 1.71 -3.01
H 0.40 1.26 1.18
C 0.59 1.81 -2.18
H -0.13 0.99 -2.23
C 1.21 -0.64 -0.64
H 2.73 0.47 -1.61
F -3.09 -0.96 2.90
H 2.62 0.76 0.14
C 0.06 -0.68 0.30
H 0.07 2.76 -2.24
H -1.51 1.07 2.77
SMILES: COCC(=O)c1ccc(F)cc1

23
C9H11NO2
C -0.08 -2.29 -1.34
C -1.04 3.00 0.58
H -1.26 -0.37 1.19
C -0.57 -0.73 0.44
C -0.93 -1.82 -0.34
H -2.05 3.22 0.26
H 1.83 -2.01 -2.30
H -0.03 0.95 2.90
H 0.06 -3.49 -2.97
C 1.15 -1.65 -1.54
O -1.12 1.98 1.56
C 0.14 1.66 2.09
O 2.24 1.49 0.99
H -1.39 -3.61 -2.15
H 0.64 2.54 2.50
H -1.89 -2.31 -0.18
C 0.66 -0.10 0.25
H -0.58 3.90 1.00
H 2.46 -0.08 -0.89
C 1.51 -0.57 -0.75
N -0.41 -3.41 -2.09
H -0.45 2.67 -0.28
C 1.11 1.04 1.08
SMILES: COCC(=O)c1ccc(N)cc1